Conformers, calculated (gas phase, atoms numbered as in the SMILES, hydrogens last, ±0.4 kJ/mol)

**CN(C)/C=C/[C@H]1C[C@@H]1Br**

conformer: shape, relative energy (kJ/mol)
1: C1-N2-C4-C5 -8°; C4-C5-C6-C7 23°, 0.00
2: C1-N2-C4-C5 147°; C4-C5-C6-C7 -103°, 2.46

**CN(C)/C=C\[C@H]1C[C@H]1Br**

1: C1-N2-C4-C5 22°; C4-C5-C6-C7 -159°, 0.00
2: C1-N2-C4-C5 -11°; C4-C5-C6-C7 -158°, 0.68
3: C1-N2-C4-C5 180°; C4-C5-C6-C7 50°, 0.96

**CN(C)/C=C/[C@H]1C[C@H]1Oc1ccccc1**

1: C1-N2-C4-C5 142°; C4-C5-C6-C7 146°; C7-C8-O9-C10 152°; C8-O9-C10-C11 176°, 0.00
2: C1-N2-C4-C5 -9°; C4-C5-C6-C7 143°; C7-C8-O9-C10 151°; C8-O9-C10-C11 -2°, 0.17
3: C1-N2-C4-C5 -8°; C4-C5-C6-C7 146°; C7-C8-O9-C10 150°; C8-O9-C10-C11 2°, 0.23
4: C1-N2-C4-C5 143°; C4-C5-C6-C7 147°; C7-C8-O9-C10 -81°; C8-O9-C10-C11 0°, 4.60
5: C1-N2-C4-C5 -8°; C4-C5-C6-C7 143°; C7-C8-O9-C10 -82°; C8-O9-C10-C11 2°, 4.66

**CN(C)/C=C\[C@H]1C[C@H]1Oc1ccccc1**

1: C1-N2-C4-C5 -9°; C4-C5-C6-C7 167°; C7-C8-O9-C10 151°; C8-O9-C10-C11 180°, 0.00
2: C1-N2-C4-C5 149°; C4-C5-C6-C7 -140°; C7-C8-O9-C10 -82°; C8-O9-C10-C11 2°, 2.34
3: C1-N2-C4-C5 11°; C4-C5-C6-C7 -145°; C7-C8-O9-C10 -79°; C8-O9-C10-C11 -2°, 2.47